## Electron affinities of radicals (calculated, isolated molecules, 298.15 K, from a machine-learned potential, ±0.5 kcal/mol)

| radical | anion | electron affinity (kcal/mol) |
| --- | --- | --- |
| [CH2]S(=O)(=O)c1ccc(SC)nc1 | [CH2-]S(=O)(=O)c1ccc(SC)nc1 | 59.0 |